**Calculated conformers of CCc1cccc2ccc(SC)cc12 (gas phase, atoms numbered as in the SMILES, hydrogens last, ±0.004 eV)**

conformer,shape,ΔE (eV)
1,C1-C2-C3-C4 -101°; C9-C10-S11-C12 179°,0.000
2,C1-C2-C3-C4 100°; C9-C10-S11-C12 -34°,0.055
3,C1-C2-C3-C4 100°; C9-C10-S11-C12 -59°,0.056
4,C1-C2-C3-C4 0°; C9-C10-S11-C12 59°,0.076
5,C1-C2-C3-C4 0°; C9-C10-S11-C12 121°,0.099